**Computed reaction energies (isolated molecules, 298.15 K, ±3 kJ/mol)**

reaction	ΔH (kJ/mol)
CC=CC=CN + 1,3-butadiene (C=CC=C) ⇌ CC1CC=CCC1C=CN	-143.8